## Calculated enthalpies of isomers (isolated molecules, 298.15 K)

### C9H9NO3 (±0.6 kcal/mol)

isomer: relative enthalpy (kcal/mol)
Nc1ccc(CC(=O)C(=O)O)cc1: 0.0
CC(=O)Oc1cnccc1C(C)=O: 10.7
C#CC[C@H](Nc1ccco1)C(=O)O: 58.5

### C15H27N3O2S (±0.9 kcal/mol)

CC(C)(C)[C@]12CCC[C@H]1[C@H](N)[C@H](C#N)N[C@@]2(C)S(C)(=O)=O: 35.6
O=S(=O)(N[C@]12CCNCC[C@H]1CC2)[C@]12CCC[C@H]1NCC2: 31.3
O=S(=O)(N[C@H]1CNC[C@@H]2CCN[C@H]3CCC[C@@]231)C1CCC1: 31.9
O=C(N[C@H]1CCCCS1)N[C@]12CCCOCN[C@@H]1CCC2: 0.0
O=S(=O)(N[C@]12CCC[C@H]1NCC2)[C@H]1C[C@H]2CCCC[C@@H]2N1: 11.9

### C14H24BrClN4OSi (±0.3 kcal/mol)

C[C@H]([C@]1(Br)N[C@@H]1[C@@H](Cl)OCc1cnncc1CN)[Si](C)(C)C: 0.0
C[C@H]([C@]1(Br)N[C@H]1[C@@H](Cl)OCc1cnncc1CN)[Si](C)(C)C: 0.6
C[C@H]([C@]1(Br)N[C@@H]1[C@H](Cl)OCc1cnncc1CN)[Si](C)(C)C: 0.5
C[C@H]([C@]1(Br)N[C@H]1[C@H](Cl)OCc1cnncc1CN)[Si](C)(C)C: 0.6

### C9H13N5O5S (±0.3 kcal/mol)

CO[C@H]1N[C@H]([N+](=O)[O-])OC[C@H]1OCc1nnncc1S: 0.0
CO[C@H]1N[C@@H]([N+](=O)[O-])OC[C@H]1OCc1nnncc1S: 1.8
CO[C@H]1N[C@@H]([N+](=O)[O-])OC[C@@H]1OCc1nnncc1S: 1.9
CO[C@H]1N[C@H]([N+](=O)[O-])OC[C@@H]1OCc1nnncc1S: 2.0